Calculated proton affinities (isolated molecules, 298.15 K, ±0.5 kcal/mol)

CN(C)c1ccccc1Cl

| ion formed | atom | proton affinity (kcal/mol) |
| --- | --- | --- |
| C[NH+](C)c1ccccc1Cl | N | 226.2 |

COC(=O)C(C)(C)CC1CC1

| ion formed | atom | proton affinity (kcal/mol) |
| --- | --- | --- |
| COC(=[OH+])C(C)(C)CC1CC1 | O | 208.5 |

COC=COO

| ion formed | atom | proton affinity (kcal/mol) |
| --- | --- | --- |
| C[OH+]C=COO | O | 191.1 |
| COC=C[OH+]O | O | 182.1 |